# Bond lengths and angles, computed (gas phase, atoms numbered as in the SMILES, hydrogens last)

## O=C(Nc1ccccc1)[C@H]1CCO[C@H]2[C@H]3CSCNC[C@@H]3SC[C@H]21

bond	length (Å)
O1=C2	1.217
C2-N3	1.365
N3-C4	1.408
C4:C5	1.395
C5:C6	1.392
C6:C7	1.389
C7:C8	1.391
C8:C9	1.386
C2-C10	1.524
C10-C11	1.528
C11-C12	1.521
C12-O13	1.414
O13-C14	1.425
C14-C15	1.523
C15-C16	1.537
C16-S17	1.808
S17-C18	1.811
C18-N19	1.447
N19-C20	1.456
C20-C21	1.533
C21-S22	1.815
S22-C23	1.804
C23-C24	1.525
C9:C4	1.397
C24-C10	1.543
C24-C14	1.529
C21-C15	1.529

angle	value (degrees)
O1-C2-N3	124.0
O1-C2-C10	120.0
N3-C2-C10	116.0
C2-N3-C4	128.7
N3-C4-C5	123.5
N3-C4-C9	116.7
C5-C4-C9	119.8
C4-C5-C6	119.0
C5-C6-C7	121.4
C6-C7-C8	119.2
C7-C8-C9	120.1
C8-C9-C4	120.5
C2-C10-C11	117.5
C2-C10-C24	109.0

## O=C(Nc1ccccc1)[C@H]1CCO[C@H]2[C@@H]1CS[C@@H]1CNCSC[C@H]21

bond	length (Å)
O1=C2	1.218
C2-N3	1.366
N3-C4	1.407
C4:C5	1.397
C5:C6	1.386
C6:C7	1.391
C7:C8	1.389
C8:C9	1.392
C2-C10	1.520
C10-C11	1.537
C11-C12	1.525
C12-O13	1.419
O13-C14	1.428
C14-C15	1.535
C15-C16	1.523
C16-S17	1.802
S17-C18	1.811
C18-C19	1.541
C19-N20	1.460
N20-C21	1.448
C21-S22	1.808
S22-C23	1.806
C23-C24	1.539
C9:C4	1.395
C15-C10	1.536
C24-C18	1.532
C24-C14	1.535

angle	value (degrees)
O1-C2-N3	124.4
O1-C2-C10	122.1
N3-C2-C10	113.5
C2-N3-C4	128.3
N3-C4-C5	116.8
N3-C4-C9	123.3
C5-C4-C9	119.9
C4-C5-C6	120.3
C5-C6-C7	120.2
C6-C7-C8	119.3
C7-C8-C9	121.3
C8-C9-C4	119.1
C2-C10-C11	111.2
C2-C10-C15	110.0

## O=C(Nc1ccccc1)[C@H]1CCO[C@@H]2[C@H]3CSCNC[C@@H]3SC[C@H]21

bond	length (Å)
O1=C2	1.219
C2-N3	1.368
N3-C4	1.408
C4:C5	1.397
C5:C6	1.386
C6:C7	1.391
C7:C8	1.388
C8:C9	1.392
C2-C10	1.521
C10-C11	1.534
C11-C12	1.519
C12-O13	1.418
O13-C14	1.422
C14-C15	1.529
C15-C16	1.538
C16-S17	1.805
S17-C18	1.873
C18-N19	1.426
N19-C20	1.456
C20-C21	1.534
C21-S22	1.815
S22-C23	1.800
C23-C24	1.521
C9:C4	1.395
C24-C10	1.544
C24-C14	1.529
C21-C15	1.529

angle	value (degrees)
O1-C2-N3	123.5
O1-C2-C10	122.5
N3-C2-C10	114.0
C2-N3-C4	128.8
N3-C4-C5	116.7
N3-C4-C9	123.5
C5-C4-C9	119.8
C4-C5-C6	120.5
C5-C6-C7	120.1
C6-C7-C8	119.2
C7-C8-C9	121.4
C8-C9-C4	119.1
C2-C10-C11	111.0
C2-C10-C24	111.7